Calculated conformers (isolated molecules, atoms numbered as in the SMILES, hydrogens last, machine-learned potential, ±0.004 eV)

C#CC/N=C\[Si](C)(C)C:

conformer: shape | ΔE (eV)
- 1: C2-C3-N4-C5 -107°; N4-C5-Si6-C7 174° | 0.000
- 2: C2-C3-N4-C5 -109°; N4-C5-Si6-C7 177° | 0.001
- 3: C2-C3-N4-C5 73°; N4-C5-Si6-C7 145° | 0.012

C#CC/N=C/c1ccc(C)cc1:

- 1: C2-C3-N4-C5 -119°; N4-C5-C6-C7 -1° | 0.000
- 2: C2-C3-N4-C5 179°; N4-C5-C6-C7 1° | 0.084

C#CC/N=C\c1ccc(C)cc1:

- 1: C2-C3-N4-C5 -100°; N4-C5-C6-C7 41° | 0.000
- 2: C2-C3-N4-C5 -146°; N4-C5-C6-C7 -41° | 0.056

C(=N/CC1CC1)/c1ccncc1:

- 1: C1-N2-C3-C4 140°; N2-C3-C4-C5 -87°; N2-C1-C7-C8 43° | 0.000
- 2: C1-N2-C3-C4 -111°; N2-C3-C4-C5 -37°; N2-C1-C7-C8 46° | 0.003
- 3: C1-N2-C3-C4 -149°; N2-C3-C4-C5 34°; N2-C1-C7-C8 -41° | 0.005
- 4: C1-N2-C3-C4 -116°; N2-C3-C4-C5 155°; N2-C1-C7-C8 -59° | 0.006

C(=N\CC1CC1)/c1ccncc1:

- 1: C1-N2-C3-C4 -115°; N2-C3-C4-C5 154°; N2-C1-C7-C8 1° | 0.000
- 2: C1-N2-C3-C4 -119°; N2-C3-C4-C5 -79°; N2-C1-C7-C8 -1° | 0.014
- 3: C1-N2-C3-C4 124°; N2-C3-C4-C5 35°; N2-C1-C7-C8 179° | 0.020

C(=N/CC1CCC1)/c1cccs1:

- 1: C1-N2-C3-C4 163°; N2-C3-C4-C5 54°; N2-C1-C8-C9 18° | 0.000
- 2: C1-N2-C3-C4 -164°; N2-C3-C4-C5 171°; N2-C1-C8-C9 -16° | 0.011
- 3: C1-N2-C3-C4 -105°; N2-C3-C4-C5 -55°; N2-C1-C8-C9 30° | 0.031